**Vibrations (calculated, gas phase, harmonic)**

**c1nc2c(s1)CCCC2, C7H9NS**

Frequencies (harmonic, cm-1): 109, 170, 281, 304, 325, 429, 467, 509, 568, 635, 661, 715, 805, 835, 843, 872, 908, 924, 977, 1056, 1088, 1106, 1153, 1161, 1213, 1254, 1271, 1288, 1323, 1372, 1378, 1387, 1407, 1459, 1483, 1492, 1495, 1506, 1592, 3028, 3030, 3033, 3037, 3078, 3088, 3091, 3094, 3230
Zero-point energy: 93.7 kcal/mol
Entropy at 298.15 K (vibrations below 60 cm^-1 counted as 60): 356.3 J/(mol K)
Rotational constants (GHz): 2.821, 1.238, 0.892

**c1nc2c(s1)CCC[C@@H]2NCC1CCCC1, C13H20N2S**

Frequencies (harmonic, cm-1): 15, 34, 37, 47, 86, 126, 135, 195, 209, 239, 255, 315, 334, 363, 422, 432, 475, 515, 528, 584, 619, 630, 674, 712, 757, 770, 808, 816, 836, 845, 860, 875, 893, 905, 907, 929, 951, 968, 986, 1017, 1041, 1052, 1061, 1091, 1109, 1124, 1149, 1156, 1166, 1186, 1204, 1216, 1220, 1234, 1256, 1271, 1276, 1284, 1300, 1309, 1318, 1330, 1345, 1349, 1359, 1367, 1377, 1381, 1393, 1402, 1424, 1461, 1484, 1489, 1490, 1498, 1499, 1501, 1511, 1518, 1526, 1594, 2927, 2952, 3017, 3022, 3026, 3031, 3033, 3050, 3050, 3056, 3064, 3080, 3086, 3092, 3094, 3099, 3102, 3116, 3229, 3508
Zero-point energy: 198.8 kcal/mol
Entropy at 298.15 K (vibrations below 60 cm^-1 counted as 60): 518.4 J/(mol K)
Rotational constants (GHz): 0.997, 0.217, 0.190

**c1nc2c(s1)CCCCC[C@@H]2Oc1nnn[nH]1, C10H13N5OS**

Frequencies (harmonic, cm-1): 36, 50, 55, 88, 122, 150, 209, 214, 236, 264, 278, 323, 362, 393, 414, 448, 476, 515, 527, 559, 618, 687, 700, 711, 719, 750, 768, 778, 791, 810, 849, 892, 906, 919, 979, 989, 1019, 1042, 1049, 1064, 1076, 1079, 1120, 1139, 1145, 1167, 1197, 1223, 1250, 1270, 1282, 1285, 1316, 1337, 1350, 1374, 1379, 1385, 1387, 1394, 1401, 1405, 1454, 1488, 1488, 1491, 1496, 1502, 1505, 1590, 1634, 3023, 3030, 3038, 3040, 3047, 3058, 3070, 3079, 3087, 3094, 3098, 3231, 3684
Zero-point energy: 150.0 kcal/mol
Entropy at 298.15 K (vibrations below 60 cm^-1 counted as 60): 500.3 J/(mol K)
Rotational constants (GHz): 0.712, 0.329, 0.267